Reaction enthalpies from bond strengths (calculated, isolated molecules, 298.15 K, bond dissociation enthalpies in kcal/mol, ±0.5 kcal/mol)

NC(=O)c1cnc(C=O)nc1 + N (ammonia) → NC(=O)c1cnc(C(N)=O)nc1 + [H][H] (hydrogen): ΔH -7.8 kcal/mol
  broken: C-H in NC(=O)c1cnc(C=O)nc1 91.2, N-H in N (ammonia) 107.2
  formed: C-N in NC(=O)c1cnc(C(N)=O)nc1 102.1, H-H in [H][H] (hydrogen) 104.1

O=C(Cc1ncsn1)n1ncnn1 + Cl (hydrogen chloride) → O=C(CCl)n1ncnn1 + c1ncsn1: ΔH 15.3 kcal/mol
  broken: C-C in O=C(Cc1ncsn1)n1ncnn1 99.9, Cl-H in Cl (hydrogen chloride) 103.0
  formed: C-Cl in O=C(CCl)n1ncnn1 73.7, C-H in c1ncsn1 113.9

[N-]=[N+]=NC(=O)COC(F)(F)F + Br (hydrogen bromide) → FC(F)(F)OCBr + [N-]=[N+]=NC=O: ΔH 10.4 kcal/mol
  broken: C-C in [N-]=[N+]=NC(=O)COC(F)(F)F 85.3, Br-H in Br (hydrogen bromide) 87.2
  formed: C-Br in FC(F)(F)OCBr 67.2, C-H in [N-]=[N+]=NC=O 94.9